Distorted molecules: computed positions (Å) and forces (eV/Å, ±0.009); atoms in the order of the SMILES, hydrogens last

C#CC[C@](O)(CC(C)=O)OC:

Energy above the relaxed shape: 5.998 eV

23
positions, forces
C 2.947 1.514 0.021 16.487 -1.499 8.343
C 1.994 1.610 -0.513 -14.407 1.189 -7.565
C 0.652 1.626 -1.108 2.195 -6.555 0.361
C -0.369 0.309 -0.687 0.887 9.645 3.976
O -1.370 0.540 -1.574 -4.527 -2.423 3.015
C -0.670 0.648 0.915 3.538 -1.342 -1.214
C -1.513 -0.444 1.348 0.972 -2.440 4.457
C -0.992 -1.357 2.642 -1.385 -5.265 -9.013
O -2.577 -0.721 0.888 -1.584 0.192 -1.695
O 0.134 -0.815 -0.477 3.496 -6.642 -5.110
C 0.658 -1.235 -1.984 -3.513 -4.384 0.916
H 4.019 1.431 0.470 -2.952 0.230 -1.078
H 0.126 2.434 -1.025 -2.957 4.772 1.384
H 0.594 1.453 -2.137 0.948 -0.128 -1.930
H -2.187 0.148 -0.916 2.206 1.273 -2.955
H -1.124 1.540 1.032 -1.772 2.984 0.214
H 0.365 0.728 1.484 -2.085 -0.491 -1.333
H -1.817 -2.117 2.839 1.247 1.090 -0.116
H -0.051 -1.890 2.147 -1.721 1.141 1.663
H -0.849 -0.718 3.321 1.687 4.454 5.668
H 0.829 -2.394 -1.947 0.444 2.283 0.577
H 1.542 -0.655 -2.139 0.071 0.342 -0.530
H -0.310 -1.336 -2.748 2.726 1.571 1.967

CC(=O)CCC(=O)N(C)CC(N)=O:

Energy above the relaxed shape: 10.181 eV

27
positions, forces
C 2.929 1.324 -1.945 1.762 0.699 5.897
C 1.541 1.034 -1.330 1.362 1.323 0.935
O 1.246 1.349 -0.179 0.467 -0.246 -0.854
C 0.577 0.392 -2.233 0.835 -6.684 3.322
C -0.647 -0.231 -1.356 4.469 7.966 -0.955
C 0.026 -0.922 -0.353 0.214 -6.297 5.608
O 1.011 -1.656 -0.459 1.290 1.716 -1.483
N -0.689 -1.345 0.787 -2.956 1.367 3.092
C -0.054 -1.931 2.085 -17.657 -0.740 -3.383
C -2.042 -0.847 1.172 17.018 15.880 -17.157
C -2.002 0.721 1.863 -5.931 -0.897 4.104
N -0.900 1.456 1.924 2.144 -1.629 -2.414
O -3.152 1.050 2.570 5.786 -1.458 -3.897
H 2.811 1.690 -2.883 0.038 0.914 -2.877
H 3.600 0.449 -1.853 -0.750 0.114 -0.547
H 3.574 2.120 -1.214 -2.145 -1.818 -2.076
H 1.124 -0.576 -2.601 -0.743 1.913 0.189
H 0.321 0.959 -2.993 -1.419 2.732 -3.700
H -1.132 0.706 -1.123 -0.862 -0.449 0.765
H -1.145 -0.855 -1.884 -3.643 -3.818 -3.617
H -0.848 -2.852 2.229 2.350 1.849 0.070
H -0.187 -1.363 2.832 -0.458 4.555 5.218
H 0.703 -2.220 1.844 15.668 -5.844 -4.100
H -2.675 -0.380 0.121 1.829 -1.888 2.700
H -2.643 -1.136 1.619 -16.495 -10.453 13.426
H -0.066 1.213 1.289 -1.785 0.519 1.293
H -0.896 2.366 2.310 -0.388 0.672 0.441

C#CCN(C=O)CN:

Energy above the relaxed shape: 0.259 eV

16
positions, forces
C -2.058 -0.888 -1.676 0.020 0.015 0.005
C -1.156 -0.117 -1.463 -0.037 -0.020 0.004
C -0.069 0.828 -1.177 -0.099 0.022 0.174
N 0.661 0.502 0.028 0.470 0.172 0.767
C 1.913 -0.012 -0.031 -0.023 0.016 -0.110
O 2.525 -0.426 0.935 0.007 0.034 0.006
C 0.012 0.513 1.375 -4.253 -2.244 -4.140
N -0.452 -0.818 1.786 0.687 0.644 0.524
H -2.849 -1.569 -1.871 -0.001 0.000 -0.004
H -0.485 1.833 -1.096 -0.007 0.013 -0.006
H 0.633 0.836 -2.011 0.017 -0.011 0.022
H 2.337 -0.011 -1.047 0.004 -0.045 -0.006
H 0.628 0.915 2.053 2.276 1.361 2.432
H -0.915 1.119 1.207 0.887 -0.178 0.452
H 0.364 -1.393 1.941 -0.033 -0.115 0.022
H -1.039 -1.277 1.104 0.086 0.335 -0.142

Nc1ccc(/N=C\C=C\CF)cc1:

Energy above the relaxed shape: 5.356 eV

24
positions, forces
N 2.390 -0.525 3.406 0.759 19.953 -7.769
C 1.730 -0.688 2.240 0.948 -0.821 -1.583
C 2.027 0.082 1.190 -3.717 -1.443 -5.601
C 1.420 -0.114 -0.163 -1.310 -5.715 7.646
C 0.514 -1.221 -0.250 1.581 0.017 0.444
N -0.075 -1.608 -1.437 -0.204 0.325 -1.285
C -0.797 -0.751 -2.035 -1.794 1.122 -0.436
C -1.331 0.544 -1.451 -0.726 -1.941 -4.512
C -2.167 1.308 -2.168 2.050 -0.492 -0.911
C -2.662 2.599 -1.813 -1.789 -4.820 7.120
F -3.974 2.612 -1.928 -4.304 0.145 -1.831
C 0.379 -2.180 0.785 1.482 1.628 -0.202
C 1.047 -1.864 1.947 -0.914 -1.731 1.777
H 3.247 0.328 3.499 -3.686 -3.960 -0.537
H 2.482 -1.205 3.807 2.931 -16.480 10.709
H 2.471 0.952 1.249 2.787 4.091 0.754
H 1.379 0.589 -0.819 0.429 4.105 -4.185
H -1.235 -0.999 -3.026 0.441 0.020 0.617
H -1.125 0.722 -0.497 0.909 1.017 3.900
H -2.372 1.123 -3.187 -0.100 -0.995 -1.128
H -2.328 3.435 -2.093 3.313 5.998 -3.290
H -2.649 2.662 -0.709 1.329 0.101 0.105
H -0.083 -3.132 0.557 -0.073 0.145 0.311
H 1.070 -2.572 2.772 -0.344 -0.272 -0.113

CC#Cc1ccc(C(F)F)o1:

Energy above the relaxed shape: 5.142 eV

17
positions, forces
C 1.094 3.745 0.825 2.623 8.799 2.523
C 0.784 2.484 0.648 -3.789 -15.244 -0.906
C 0.467 1.144 0.593 3.966 15.719 1.609
C 0.165 -0.085 0.416 -1.415 -6.530 -0.624
C 0.197 -1.235 1.268 1.029 3.389 -0.769
C -0.341 -2.304 0.414 3.464 -1.133 11.208
C -0.579 -1.769 -0.642 -3.834 2.443 -12.819
C -1.159 -2.542 -1.883 -3.512 7.015 6.888
F -2.382 -1.971 -2.164 -0.989 -0.166 0.270
F -0.488 -2.309 -2.839 5.949 0.972 -8.065
O -0.331 -0.393 -0.913 0.325 -3.257 3.744
H 1.832 4.150 0.111 -0.272 -0.355 -0.246
H 0.272 4.550 0.812 0.691 -1.446 -0.016
H 1.699 4.036 1.827 -1.450 -1.116 -1.688
H 0.728 -1.112 2.283 -1.304 -0.808 -1.761
H -0.442 -3.178 0.977 -0.558 -1.828 -0.676
H -1.314 -3.465 -1.685 -0.927 -6.453 1.329

C=C[C@H](O)C(=O)CCCl:

Energy above the relaxed shape: 4.564 eV

18
positions, forces
C -1.057 2.400 0.873 0.811 -5.199 -10.327
C -1.333 1.109 0.736 -3.242 -0.442 9.107
C -1.342 0.087 -0.237 -0.141 -0.091 -3.612
O -2.646 -0.620 -0.432 2.313 2.007 0.635
C -0.149 -0.869 -0.007 -2.612 -2.293 0.969
O -0.585 -2.046 0.039 2.758 1.861 -0.013
C 1.304 -0.375 0.317 -3.271 3.146 -15.257
C 2.298 -1.167 -0.645 -8.266 -1.430 -0.485
Cl 1.901 -0.909 -2.434 0.418 -0.139 1.704
H -0.951 3.038 1.556 0.316 4.408 5.798
H -0.718 2.673 -0.194 -0.242 0.869 1.547
H -1.789 0.644 1.870 1.315 0.903 -3.021
H -1.120 0.687 -1.153 -0.094 -0.856 -0.307
H -2.418 -1.548 -0.375 0.325 -0.436 0.112
H 1.363 0.830 -0.141 -0.275 -3.335 1.770
H 1.519 -0.421 1.188 2.697 -0.641 10.947
H 2.131 -2.199 -0.381 0.083 -0.487 -0.575
H 3.178 -0.914 -0.426 7.105 2.155 1.011

COC(=O)/N=C\C=C\S(C)(=O)=O:

Energy above the relaxed shape: 0.373 eV

21
positions, forces
C -3.034 -0.294 2.642 0.463 -1.025 0.461
O -1.997 0.656 2.421 0.150 -0.085 0.006
C -0.775 0.122 2.458 0.225 3.969 -0.787
O -0.484 -0.986 2.647 0.569 -3.274 0.591
N 0.190 1.185 2.305 -0.789 -0.477 0.630
C 0.761 1.348 1.191 -0.952 -1.617 -1.119
C 0.500 0.559 -0.052 -1.553 -0.526 1.539
C 1.140 0.787 -1.178 0.667 0.721 -0.586
S 0.739 -0.067 -2.649 -1.481 -3.109 1.359
C 2.164 -1.109 -2.848 -1.344 -0.481 -2.430
O 0.660 0.813 -3.745 0.148 1.204 -0.954
O -0.400 -0.936 -2.342 1.375 1.107 -0.301
H -3.936 0.257 2.619 -0.831 0.475 -0.062
H -3.027 -1.070 1.878 0.014 0.139 -0.054
H -2.915 -0.791 3.616 0.023 0.290 -0.307
H 1.470 2.105 1.102 1.221 1.258 -0.020
H -0.318 -0.197 -0.021 0.769 0.570 -0.092
H 1.917 1.537 -1.246 0.058 0.018 -0.147
H 2.274 -1.779 -2.045 0.027 -0.651 1.094
H 1.973 -1.712 -3.807 0.278 1.002 1.350
H 2.997 -0.469 -2.972 0.962 0.492 -0.172

C=CCC(CC=C)CC=O:

Energy above the relaxed shape: 4.182 eV

24
positions, forces
C 1.695 -0.909 -2.652 -1.251 8.183 -5.809
C 0.565 -0.244 -2.376 1.830 1.654 -0.939
C -0.331 -0.588 -1.323 -2.662 -1.755 0.253
C -0.628 0.430 -0.216 -3.687 1.573 -4.120
C 0.583 0.864 0.411 5.200 -0.446 -0.722
C 1.427 -0.184 1.078 -0.773 -2.304 6.024
C 1.430 -0.389 2.552 -5.005 10.993 -9.107
C -1.758 -0.073 0.702 -1.258 -1.347 -0.865
C -2.412 1.043 1.493 -0.794 -9.526 1.951
O -2.068 2.105 1.407 1.686 9.046 -0.457
H 1.975 -1.672 -2.195 2.299 -6.705 4.056
H 2.408 -0.485 -3.466 -1.397 -0.963 1.425
H 0.267 0.698 -2.861 0.590 -0.442 -0.308
H 0.051 -1.556 -0.936 -0.851 0.312 0.236
H -1.310 -0.705 -1.896 0.746 -0.534 1.088
H -1.078 1.438 -0.803 1.068 -2.478 1.394
H 1.370 1.276 -0.326 -1.684 -0.230 0.400
H 0.429 1.620 1.076 -0.522 2.104 1.968
H 1.852 -1.046 0.563 -0.026 0.468 -0.470
H 1.788 -1.143 2.925 3.922 -7.572 4.262
H 0.926 0.516 3.064 0.979 -2.030 -0.198
H -2.810 -0.527 0.186 3.234 0.564 0.775
H -1.217 -0.845 1.339 -1.460 0.637 -0.226
H -3.088 0.601 2.301 -0.184 0.799 -0.610